# Computed bond dissociation enthalpy by substituent (gas phase, 298.15 K, ±0.5 kcal/mol)

substituent: molecule, product, bond dissociation enthalpy (kcal/mol)
acetoxy: COC(O)(C#N)COC(C)=O, C[O] + CC(=O)OC[C](O)C#N, 77.2
H: COC(C)(O)C#N, C[O] + C[C](O)C#N, 78.3
ethyl: CCCC(O)(C#N)OC, CCC[C](O)C#N + C[O], 78.7
methoxymethyl: COCCC(O)(C#N)OC, COCC[C](O)C#N + C[O], 79.3
trifluoromethoxy: COC(O)(C#N)COC(F)(F)F, C[O] + N#C[C](O)COC(F)(F)F, 79.8
hydroxy: COC(O)(C#N)CO, C[O] + N#C[C](O)CO, 81.8

2-thienyl: COC(O)(O)Cc1cccs1, COC([O])(O)Cc1cccs1 + [H], 111.1
phenyl: COC(O)(O)Cc1ccccc1, COC([O])(O)Cc1ccccc1 + [H], 111.2
H: COC(C)(O)O, COC(C)([O])O + [H], 111.3
acetamido: COC(O)(O)CNC(C)=O, COC([O])(O)CNC(C)=O + [H], 111.6
formyl: COC(O)(O)CC=O, COC([O])(O)CC=O + [H], 111.7
4-cyanophenyl: COC(O)(O)Cc1ccc(C#N)cc1, COC([O])(O)Cc1ccc(C#N)cc1 + [H], 111.8
acetyl: COC(O)(O)CC(C)=O, COC([O])(O)CC(C)=O + [H], 113.3

4-nitrophenyl: O=[N+]([O-])c1ccc(C(O)CCl)cc1, O=[N+]([O-])c1ccc([CH]O)cc1 + [CH2]Cl, 72.6
silyl: OC([SiH3])CCl, O[CH][SiH3] + [CH2]Cl, 80.7
methylthio: CSC(O)CCl, CS[CH]O + [CH2]Cl, 82.6
chloromethyl: OC(CCl)CCl, O[CH]CCl + [CH2]Cl, 84.5
aminomethyl: NCC(O)CCl, NC[CH]O + [CH2]Cl, 84.7
methoxymethyl: COCC(O)CCl, COC[CH]O + [CH2]Cl, 85.7
hydroxymethyl: OCC(O)CCl, O[CH]CO + [CH2]Cl, 86.0
bromo: OC(Br)CCl, O[CH]Br + [CH2]Cl, 86.1
H: OCCCl, [CH2]O + [CH2]Cl, 86.7
methyl: CC(O)CCl, C[CH]O + [CH2]Cl, 86.8
methoxy: COC(O)CCl, CO[CH]O + [CH2]Cl, 87.6